Conformers (computed, gas phase, atoms numbered as in the SMILES, hydrogens last, ±0.4 kJ/mol)

**CSc1cc(C=O)[nH]n1**

conformer: shape | energy above the lowest (kJ/mol)
1: C1-S2-C3-C4 -179°; C4-C5-C6-O7 -180° | 0.00
2: C1-S2-C3-C4 180°; C4-C5-C6-O7 0° | 11.97
3: C1-S2-C3-C4 1°; C4-C5-C6-O7 0° | 16.20

**C#CCNC(=O)OCCC**

1: C2-C3-N4-C5 98°; C3-N4-C5-O6 15°; N4-C5-O7-C8 -174°; C5-O7-C8-C9 82°; O7-C8-C9-C10 60° | 0.00
2: C2-C3-N4-C5 103°; C3-N4-C5-O6 13°; N4-C5-O7-C8 -177°; C5-O7-C8-C9 177°; O7-C8-C9-C10 -64° | 0.39
3: C2-C3-N4-C5 173°; C3-N4-C5-O6 -6°; N4-C5-O7-C8 -179°; C5-O7-C8-C9 84°; O7-C8-C9-C10 177° | 0.74
4: C2-C3-N4-C5 106°; C3-N4-C5-O6 12°; N4-C5-O7-C8 -177°; C5-O7-C8-C9 178°; O7-C8-C9-C10 -180° | 0.88
5: C2-C3-N4-C5 174°; C3-N4-C5-O6 -8°; N4-C5-O7-C8 179°; C5-O7-C8-C9 177°; O7-C8-C9-C10 -63° | 1.19

**O/N=C(/N=N/c1nnc[nH]1)c1sccc1B(O)O**

1: H19-O1-N2-C3 179°; N2-C3-N4-N5 179°; N4-N5-C6-N7 180°; N2-C3-C11-S12 52°; C14-C15-B16-O17 -144° | 0.00
2: H19-O1-N2-C3 178°; N2-C3-N4-N5 -178°; N4-N5-C6-N7 -180°; N2-C3-C11-S12 -107°; C14-C15-B16-O17 -8° | 2.32
3: H19-O1-N2-C3 -179°; N2-C3-N4-N5 -180°; N4-N5-C6-N7 -177°; N2-C3-C11-S12 -65°; C14-C15-B16-O17 -7° | 9.18

**O/N=C(\N=N/c1nnc[nH]1)c1sccc1B(O)O**

1: H19-O1-N2-C3 175°; N2-C3-N4-N5 66°; N4-N5-C6-N7 41°; N2-C3-C11-S12 18°; C14-C15-B16-O17 -129°; hydrogen bond O17-H···N7 1.97 Å | 0.00
2: H19-O1-N2-C3 37°; N2-C3-N4-N5 87°; N4-N5-C6-N7 104°; N2-C3-C11-S12 5°; C14-C15-B16-O17 63°; hydrogen bond N10-H···O1 2.19 Å; hydrogen bond O18-H···N7 1.88 Å | 21.62